# Isomers of C7H6F3NO2, computed (isolated molecules, 298.15 K, ±0.6 kcal/mol)

isomer: enthalpy above the lowest of these (kcal/mol)
CC#CCC(=O)O/N=C/C(F)(F)F: 87.2
C#CC/C=N\OC(=O)CC(F)(F)F: 83.4
CC#C[C@@H]1NC(=O)[C@H]1OC(F)(F)F: 57.8
C#CCCC(=O)/N=C/OC(F)(F)F: 56.3
C=C[C@@H](O/C=C/C#N)OC(F)(F)F: 49.4
FC(F)(F)OC/N=C/c1ccco1: 36.8
N#CCCC(=O)/C=C(\O)C(F)(F)F: 20.2
C=C[C@@H]1C(=O)NC(=O)[C@H]1C(F)(F)F: 0.0